# Computed conformers (gas phase, atoms numbered as in the SMILES, hydrogens last, ±0.1 kcal/mol)

## C=C[C@@H](C[C@@H](C=C)C(F)F)N(C)C

{"conformer": "1", "shape": "C1-C2-C3-C4 -1°; C2-C3-C4-C5 -177°; C3-C4-C5-C6 66°; C4-C5-C6-C7 -113°; C4-C5-C8-F9 177°", "relative_energy_kcal_per_mol": 0.00}
{"conformer": "2", "shape": "C1-C2-C3-C4 126°; C2-C3-C4-C5 179°; C3-C4-C5-C6 73°; C4-C5-C6-C7 11°; C4-C5-C8-F9 63°", "relative_energy_kcal_per_mol": 0.07}
{"conformer": "3", "shape": "C1-C2-C3-C4 129°; C2-C3-C4-C5 -55°; C3-C4-C5-C6 -180°; C4-C5-C6-C7 -116°; C4-C5-C8-F9 -60°", "relative_energy_kcal_per_mol": 1.11}
{"conformer": "4", "shape": "C1-C2-C3-C4 -5°; C2-C3-C4-C5 -173°; C3-C4-C5-C6 154°; C4-C5-C6-C7 -117°; C4-C5-C8-F9 -62°", "relative_energy_kcal_per_mol": 1.22}
{"conformer": "5", "shape": "C1-C2-C3-C4 -1°; C2-C3-C4-C5 -174°; C3-C4-C5-C6 75°; C4-C5-C6-C7 7°; C4-C5-C8-F9 -63°", "relative_energy_kcal_per_mol": 1.33}

## C=C[C@@H](C[C@@H](C=C)C1CC1)N(C)C

{"conformer": "1", "shape": "C1-C2-C3-C4 124°; C2-C3-C4-C5 -179°; C3-C4-C5-C6 64°; C4-C5-C6-C7 -113°; C4-C5-C8-C9 85°", "relative_energy_kcal_per_mol": 0.00}
{"conformer": "2", "shape": "C1-C2-C3-C4 124°; C2-C3-C4-C5 -179°; C3-C4-C5-C6 67°; C4-C5-C6-C7 -112°; C4-C5-C8-C9 -31°", "relative_energy_kcal_per_mol": 1.85}
{"conformer": "3", "shape": "C1-C2-C3-C4 -7°; C2-C3-C4-C5 -73°; C3-C4-C5-C6 174°; C4-C5-C6-C7 3°; C4-C5-C8-C9 90°", "relative_energy_kcal_per_mol": 2.26}
{"conformer": "4", "shape": "C1-C2-C3-C4 -93°; C2-C3-C4-C5 -58°; C3-C4-C5-C6 175°; C4-C5-C6-C7 -118°; C4-C5-C8-C9 97°", "relative_energy_kcal_per_mol": 3.34}
{"conformer": "5", "shape": "C1-C2-C3-C4 -6°; C2-C3-C4-C5 -173°; C3-C4-C5-C6 -77°; C4-C5-C6-C7 -117°; C4-C5-C8-C9 -166°", "relative_energy_kcal_per_mol": 3.57}

## C=C[C@@H](C[C@@H](C=C)N(C)C)[C@@H]1CO1

{"conformer": "1", "shape": "C1-C2-C3-C4 114°; C2-C3-C4-C5 -71°; C3-C4-C5-C6 179°; C4-C5-C6-C7 -123°; C4-C5-N8-C9 -66°", "relative_energy_kcal_per_mol": 0.00}
{"conformer": "2", "shape": "C1-C2-C3-C4 -2°; C2-C3-C4-C5 -175°; C3-C4-C5-C6 66°; C4-C5-C6-C7 -131°; C4-C5-N8-C9 166°", "relative_energy_kcal_per_mol": 0.98}
{"conformer": "3", "shape": "C1-C2-C3-C4 -122°; C2-C3-C4-C5 -55°; C3-C4-C5-C6 -175°; C4-C5-C6-C7 -123°; C4-C5-N8-C9 -66°", "relative_energy_kcal_per_mol": 1.03}
{"conformer": "4", "shape": "C1-C2-C3-C4 114°; C2-C3-C4-C5 -154°; C3-C4-C5-C6 174°; C4-C5-C6-C7 -123°; C4-C5-N8-C9 -68°", "relative_energy_kcal_per_mol": 1.22}
{"conformer": "5", "shape": "C1-C2-C3-C4 120°; C2-C3-C4-C5 -171°; C3-C4-C5-C6 -77°; C4-C5-C6-C7 -99°; C4-C5-N8-C9 179°", "relative_energy_kcal_per_mol": 1.98}

## C=C[C@@H](C[C@@H](C=C)N(C)C)c1ccc(C)cc1

{"conformer": "1", "shape": "C1-C2-C3-C4 110°; C2-C3-C4-C5 -65°; C3-C4-C5-C6 179°; C4-C5-C6-C7 -125°; C4-C5-N8-C9 167°", "relative_energy_kcal_per_mol": 0.00}
{"conformer": "2", "shape": "C1-C2-C3-C4 117°; C2-C3-C4-C5 -178°; C3-C4-C5-C6 60°; C4-C5-C6-C7 -114°; C4-C5-N8-C9 57°", "relative_energy_kcal_per_mol": 0.15}
{"conformer": "3", "shape": "C1-C2-C3-C4 -120°; C2-C3-C4-C5 -56°; C3-C4-C5-C6 -175°; C4-C5-C6-C7 -123°; C4-C5-N8-C9 168°", "relative_energy_kcal_per_mol": 0.69}
{"conformer": "4", "shape": "C1-C2-C3-C4 -3°; C2-C3-C4-C5 -175°; C3-C4-C5-C6 70°; C4-C5-C6-C7 -118°; C4-C5-N8-C9 74°", "relative_energy_kcal_per_mol": 1.39}
{"conformer": "5", "shape": "C1-C2-C3-C4 -3°; C2-C3-C4-C5 -179°; C3-C4-C5-C6 68°; C4-C5-C6-C7 17°; C4-C5-N8-C9 -70°", "relative_energy_kcal_per_mol": 1.41}

## C=C[C@H](C[C@@H](C=C)N(C)C)c1ccc(F)cc1

{"conformer": "1", "shape": "C1-C2-C3-C4 -114°; C2-C3-C4-C5 180°; C3-C4-C5-C6 -180°; C4-C5-C6-C7 1°; C4-C5-N8-C9 160°", "relative_energy_kcal_per_mol": 0.00}
{"conformer": "2", "shape": "C1-C2-C3-C4 -117°; C2-C3-C4-C5 68°; C3-C4-C5-C6 69°; C4-C5-C6-C7 -124°; C4-C5-N8-C9 167°", "relative_energy_kcal_per_mol": 0.51}
{"conformer": "3", "shape": "C1-C2-C3-C4 -123°; C2-C3-C4-C5 64°; C3-C4-C5-C6 59°; C4-C5-C6-C7 -115°; C4-C5-N8-C9 55°", "relative_energy_kcal_per_mol": 0.79}
{"conformer": "4", "shape": "C1-C2-C3-C4 -127°; C2-C3-C4-C5 73°; C3-C4-C5-C6 -75°; C4-C5-C6-C7 -101°; C4-C5-N8-C9 58°", "relative_energy_kcal_per_mol": 1.65}
{"conformer": "5", "shape": "C1-C2-C3-C4 -116°; C2-C3-C4-C5 176°; C3-C4-C5-C6 133°; C4-C5-C6-C7 -107°; C4-C5-N8-C9 59°", "relative_energy_kcal_per_mol": 1.80}

## C=C[C@H](C[C@@H](C=C)N(C)C)c1ccc(N)cc1

{"conformer": "1", "shape": "C1-C2-C3-C4 -113°; C2-C3-C4-C5 180°; C3-C4-C5-C6 -179°; C4-C5-C6-C7 -125°; C4-C5-N8-C9 164°", "relative_energy_kcal_per_mol": 0.00}
{"conformer": "2", "shape": "C1-C2-C3-C4 -113°; C2-C3-C4-C5 -179°; C3-C4-C5-C6 179°; C4-C5-C6-C7 3°; C4-C5-N8-C9 160°", "relative_energy_kcal_per_mol": 0.82}
{"conformer": "3", "shape": "C1-C2-C3-C4 13°; C2-C3-C4-C5 69°; C3-C4-C5-C6 58°; C4-C5-C6-C7 -111°; C4-C5-N8-C9 180°", "relative_energy_kcal_per_mol": 1.89}
{"conformer": "4", "shape": "C1-C2-C3-C4 -125°; C2-C3-C4-C5 74°; C3-C4-C5-C6 -75°; C4-C5-C6-C7 -104°; C4-C5-N8-C9 179°", "relative_energy_kcal_per_mol": 2.41}